One bond to hydrogen stretched or pressed, calculated positions (Å) and forces (eV/Å, ±0.009). Atoms in the order of the SMILES, hydrogens last

molecule                         bond     relaxed length (Å)  length (Å)  force on H, away from its neighbour (eV/Å)  energy above the relaxed shape (eV)
N#CCCCF                          C4–H9    1.09                1.30        -3.93                                       0.53
CN(CB(O)O)C(=O)CC(F)(F)F         C1–H16   1.09                0.96        6.36                                        0.36
COC(=O)C[C@H](O)CN               C6–H15   1.09                1.43        -4.07                                       0.92
CC(=O)/C=C/N(C)C                 C8–H18   1.09                0.96        6.18                                        0.36
COO[C@H]1C[C@H](OC(C)=O)CO1      C1–H15   1.09                0.96        6.40                                        0.37
CC(=O)C[C@](N)(C#N)c1ccc(Cl)cc1  C4–H19   1.09                1.42        -4.43                                       0.98
C[S@](=O)C(=O)CCC(=O)CCl         C10–H20  1.08                1.30        -4.08                                       0.55

## N#CCCCF

atom  x (Å)  y (Å)  z (Å)  Fx (eV/Å)  Fy (eV/Å)  Fz (eV/Å)
N1    2.42   1.11   0.93   0.03       0.02       0.00
C2    1.29   0.87   0.99   -0.04      -0.01      0.00
C3    -0.13  0.53   1.02   0.13       -0.17      0.04
C4    -0.43  -0.68  0.13   1.84       -2.56      0.98
C5    -0.18  -0.39  -1.33  0.17       -0.19      -0.02
F6    -1.02  0.64   -1.74  -0.02      0.00       0.06
H7    -0.70  1.39   0.69   -0.02      -0.01      -0.03
H8    -0.41  0.33   2.06   0.00       0.00       0.00
H9    0.30   -1.70  0.49   -2.20      3.06       -1.12
H10   -1.48  -0.95  0.26   0.12       -0.15      0.06
H11   -0.40  -1.26  -1.94  0.00       0.02       0.02
H12   0.85   -0.07  -1.50  -0.01      0.00       0.00

## CN(CB(O)O)C(=O)CC(F)(F)F

atom  x (Å)  y (Å)  z (Å)  Fx (eV/Å)  Fy (eV/Å)  Fz (eV/Å)
C1    0.03   -0.82  -1.55  5.31       0.34       2.87
N2    -0.09  0.12   -0.44  0.02       0.01       0.14
C3    -0.30  1.52   -0.82  0.01       0.00       0.00
B4    0.98   2.44   -0.60  0.01       0.01       0.02
O5    1.57   2.57   0.61   -0.02      -0.01      -0.01
O6    1.47   3.12   -1.68  0.02       0.01       0.00
C7    -0.04  -0.18  0.86   0.03       0.00       -0.05
O8    -0.07  0.69   1.73   0.00       0.02       0.02
C9    0.05   -1.64  1.30   0.00       0.00       0.00
C10   -1.29  -2.32  1.34   0.01       -0.03      0.02
F11   -2.16  -1.68  2.13   0.00       0.01       0.00
F12   -1.17  -3.57  1.79   0.00       0.01       0.00
F13   -1.86  -2.39  0.12   0.00       0.00       -0.03
H14   0.30   -1.81  -1.21  0.10       0.02       0.03
H15   0.79   -0.46  -2.24  0.10       -0.02      0.05
H16   -0.81  -0.88  -2.02  -5.55      -0.40      -3.07
H17   -0.61  1.53   -1.87  -0.01      0.01       -0.01
H18   -1.13  1.91   -0.23  -0.01      0.00       0.00
H19   1.08   2.05   1.27   0.01       0.01       0.00
H20   2.22   3.67   -1.43  -0.02      -0.01      -0.01
H21   0.44   -1.63  2.32   -0.01      0.01       -0.01
H22   0.71   -2.24  0.68   0.00       0.00       0.01

## COC(=O)C[C@H](O)CN

atom  x (Å)  y (Å)  z (Å)  Fx (eV/Å)  Fy (eV/Å)  Fz (eV/Å)
C1    -3.17  -1.87  0.65   0.00       -0.01      -0.01
O2    -1.99  -1.62  -0.13  0.00       -0.01      -0.01
C3    -1.25  -0.59  0.29   -0.06      0.02       0.09
O4    -1.53  0.07   1.26   0.01       0.00       -0.06
C5    -0.06  -0.37  -0.60  0.11       -0.13      0.35
C6    0.96   0.57   0.03   0.82       -0.87      2.76
O7    0.40   1.85   0.25   0.30       -0.52      0.11
C8    2.16   0.77   -0.88  0.20       -0.07      0.37
N9    3.19   1.65   -0.35  -0.03      0.04       -0.10
H10   -2.90  -2.11  1.68   0.00       0.00       0.00
H11   -3.81  -0.99  0.65   0.00       0.01       0.00
H12   -3.67  -2.71  0.18   0.01       0.01       0.01
H13   -0.42  0.05   -1.54  0.03       0.06       -0.01
H14   0.39   -1.34  -0.83  0.01       0.03       0.02
H15   1.40   0.02   1.27   -1.24      1.51       -3.57
H16   -0.34  1.72   0.86   -0.05      -0.04      0.00
H17   2.60   -0.20  -1.10  -0.02      0.00       0.01
H18   1.80   1.19   -1.82  -0.06      0.01       0.03
H19   2.75   2.52   -0.08  0.01       -0.01      0.00
H20   3.59   1.25   0.48   -0.03      -0.03      0.01

## CC(=O)/C=C/N(C)C

atom  x (Å)  y (Å)  z (Å)  Fx (eV/Å)  Fy (eV/Å)  Fz (eV/Å)
C1    -0.55  -3.33  -0.41  -0.04      0.00       -0.03
C2    -1.02  -1.99  0.08   0.00       0.04       -0.01
O3    -2.08  -1.87  0.69   0.01       -0.01      0.00
C4    -0.14  -0.85  -0.21  -0.01      -0.04      -0.01
C5    -0.49  0.38   0.24   0.04       0.04       -0.01
N6    0.16   1.54   0.03   -0.19      0.01       0.07
C7    -0.12  2.68   0.88   -0.02      0.00       0.00
C8    1.44   1.52   -0.64  -4.00      2.60       -3.38
H9    -0.44  -3.32  -1.49  0.00       0.00       0.02
H10   -1.27  -4.10  -0.12  0.00       0.00       0.00
H11   0.43   -3.57  0.02   0.03       -0.01      0.01
H12   0.77   -1.03  -0.76  0.00       0.00       0.00
H13   -1.41  0.45   0.82   -0.01      0.00       0.00
H14   0.56   2.72   1.74   0.00       0.01       0.00
H15   -1.14  2.60   1.26   0.01       0.00       0.00
H16   -0.02  3.60   0.32   0.00       0.00       0.00
H17   1.36   0.98   -1.58  -0.08      0.06       -0.09
H18   2.12   1.10   -0.10  4.32       -2.72      3.48
H19   1.74   2.54   -0.85  -0.07      0.03       -0.07

## COO[C@H]1C[C@H](OC(C)=O)CO1

atom  x (Å)  y (Å)  z (Å)  Fx (eV/Å)  Fy (eV/Å)  Fz (eV/Å)
C1    -0.91  2.34   3.15   -5.14      3.18       0.83
O2    -1.98  1.70   2.49   -0.18      -0.03      -0.05
O3    -1.66  1.74   1.07   0.03       -0.02      0.01
C4    -1.38  0.41   0.69   -0.02      -0.01      -0.01
C5    -1.22  0.47   -0.84  -0.01      0.03       0.03
C6    0.25   0.13   -1.07  0.02       0.03       -0.02
O7    0.31   -1.25  -1.46  0.00       -0.04      -0.01
C8    1.51   -1.67  -1.90  -0.01      0.01       0.00
C9    1.47   -3.13  -2.26  -0.01      -0.02      0.01
O10   2.47   -0.96  -1.98  0.02       0.02       0.00
C11   0.86   0.35   0.30   -0.04      0.00       -0.01
O12   -0.16  -0.05  1.21   0.01       0.03       0.02
H13   -0.80  3.37   2.79   -0.09      0.07       0.03
H14   -1.20  2.35   4.20   -0.06      0.06       -0.03
H15   -0.09  1.86   3.04   5.44       -3.28      -0.80
H16   -2.16  -0.24  1.06   0.02       0.01       -0.01
H17   -1.46  1.47   -1.19  0.00       -0.01      0.00
H18   -1.87  -0.25  -1.34  -0.01      -0.01      -0.01
H19   0.72   0.73   -1.85  -0.01      -0.01      0.02
H20   2.42   -3.42  -2.69  0.00       0.00       0.00
H21   1.27   -3.71  -1.36  0.00       0.01       -0.01
H22   0.66   -3.31  -2.96  0.01       0.00       0.01
H23   1.11   1.40   0.43   0.01       0.00       0.00
H24   1.74   -0.26  0.48   0.02       -0.01      0.00

## CC(=O)C[C@](N)(C#N)c1ccc(Cl)cc1

atom  x (Å)  y (Å)  z (Å)  Fx (eV/Å)  Fy (eV/Å)  Fz (eV/Å)
C1    1.28   3.50   1.22   0.01       0.00       -0.05
C2    1.09   2.05   1.56   -0.34      0.15       -0.02
O3    1.49   1.57   2.60   0.01       -0.07      -0.02
C4    0.37   1.22   0.51   -3.34      0.96       0.03
C5    0.41   -0.30  0.74   -0.37      0.10       0.03
N6    -0.24  -0.61  2.00   0.02       -0.05      0.00
C7    1.84   -0.73  0.72   -0.04      0.11       -0.01
N8    2.94   -1.07  0.69   0.03       -0.02      0.00
C9    -0.34  -0.98  -0.40  0.02       -0.03      -0.04
C10   0.32   -1.53  -1.50  -0.05      0.02       0.04
C11   -0.40  -2.10  -2.54  0.03       -0.02      -0.03
C12   -1.78  -2.11  -2.49  0.01       0.01       0.00
Cl13  -2.68  -2.82  -3.79  -0.01      0.00       -0.01
C14   -2.46  -1.57  -1.41  -0.04      0.00       0.02
C15   -1.73  -1.00  -0.37  0.00       -0.02      0.00
H16   2.02   3.59   0.42   0.01       0.01       0.00
H17   1.63   4.04   2.09   0.01       0.00       0.01
H18   0.35   3.94   0.86   0.01       -0.01      0.01
H19   -0.99  1.62   0.50   4.26       -1.21      0.05
H20   0.78   1.46   -0.47  -0.28      0.08       -0.03
H21   -0.26  -1.61  2.14   0.01       0.00       0.00
H22   0.29   -0.19  2.75   -0.01      0.00       0.00
H23   1.40   -1.54  -1.54  0.02       0.00       0.00
H24   0.11   -2.54  -3.39  -0.01      0.01       0.01
H25   -3.54  -1.59  -1.38  0.02       0.01       0.00
H26   -2.25  -0.58  0.48   0.00       0.00       0.00

## C[S@](=O)C(=O)CCC(=O)CCl

atom  x (Å)  y (Å)  z (Å)  Fx (eV/Å)  Fy (eV/Å)  Fz (eV/Å)
C1    -2.18  0.47   2.02   0.03       0.03       -0.02
S2    -2.89  -0.11  0.47   -0.01      0.00       0.00
O3    -2.97  -1.59  0.53   0.00       0.00       0.00
C4    -1.35  0.33   -0.47  0.00       -0.03      0.01
O5    -1.07  1.49   -0.62  0.00       0.03       -0.01
C6    -0.58  -0.85  -0.99  0.00       -0.01      0.02
C7    0.85   -0.46  -1.32  0.04       0.02       -0.07
C8    1.58   0.00   -0.08  0.11       -0.05      0.28
O9    1.11   -0.10  1.03   -0.05      -0.01      -0.05
C10   2.94   0.66   -0.24  2.03       -0.50      2.99
Cl11  3.90   0.02   -1.59  -0.03      0.03       0.08
H12   -2.94  0.29   2.78   -0.02      0.00       0.02
H13   -1.97  1.53   1.93   -0.01      -0.03      0.01
H14   -1.27  -0.10  2.23   -0.01      0.00       0.00
H15   -0.64  -1.65  -0.25  0.00       0.00       0.00
H16   -1.10  -1.21  -1.88  0.00       0.00       -0.01
H17   0.89   0.34   -2.06  -0.01      -0.02      0.00
H18   1.39   -1.30  -1.75  -0.01      0.02       0.01
H19   2.77   1.72   -0.43  0.11       -0.01      0.14
H20   3.62   0.51   0.86   -2.20      0.51       -3.40